**Calculated deprotonation enthalpies (gas phase, 298.15 K, machine-learned potential, ±2 kJ/mol)**

COP(=O)(O)OCC(C)C:

ion formed,atom,deprotonation enthalpy (kJ/mol)
COP(=O)([O-])OCC(C)C,O,1378.4

NCc1ccns1:

ion formed,atom,deprotonation enthalpy (kJ/mol)
[NH-]Cc1ccns1,N,1596.9

CSCN=CCC=O:

ion formed,atom,deprotonation enthalpy (kJ/mol)
CSCN=C[CH-]C=O,C,1417.6

O=CCNC(=O)CC1CC1:

ion formed,atom,deprotonation enthalpy (kJ/mol)
O=C[CH-]NC(=O)CC1CC1,C,1463.9
O=CC[N-]C(=O)CC1CC1,N,1464.8
O=CCNC(=O)[CH-]C1CC1,C,1542.4